**Calculated conformers of CN(C)[C@]12CCCC[C@H](NN)[C@H]1[C@H](F)CN2C(N)=O (isolated molecules, atoms numbered as in the SMILES, hydrogens last, machine-learned potential, ±0.4 kJ/mol)**

conformer	shape	energy above the lowest (kJ/mol)
1	C1-N2-C4-C5 64°; C8-C9-N10-N11 166°; C9-N10-N11-H36 81°; C15-N16-C17-N18 -176°; N16-C17-N18-H42 166°; hydrogen bond N18-H···N2 2.07 Å	0.00
2	C1-N2-C4-C5 -45°; C8-C9-N10-N11 -56°; C9-N10-N11-H36 95°; C15-N16-C17-N18 3°; N16-C17-N18-H42 -170°	2.46
3	C1-N2-C4-C5 -41°; C8-C9-N10-N11 75°; C9-N10-N11-H36 -87°; C15-N16-C17-N18 1°; N16-C17-N18-H42 166°	3.03
4	C1-N2-C4-C5 -167°; C8-C9-N10-N11 -65°; C9-N10-N11-H36 -86°; C15-N16-C17-N18 -8°; N16-C17-N18-H42 -28°	9.54
5	C1-N2-C4-C5 178°; C8-C9-N10-N11 62°; C9-N10-N11-H36 -159°; C15-N16-C17-N18 -175°; N16-C17-N18-H42 33°; hydrogen bond N18-H···N2 2.05 Å	10.70